## Conformers (calculated, isolated molecules, atoms numbered as in the SMILES, hydrogens last, machine-learned potential, ±0.1 kcal/mol)

### C[C@@](F)(OC(=O)[C@@H]1CCCC[C@H]1CCO)c1nc(NC#N)no1

conformer	shape	ΔE (kcal/mol)
1	C1-C2-O4-C5 172°; C2-O4-C5-O6 0°; O4-C5-C7-C8 72°; C11-C12-C13-C14 -167°; C12-C13-C14-O15 170°; C5 on C7 equatorial; C13 on C12 equatorial	0.00
2	C1-C2-O4-C5 75°; C2-O4-C5-O6 -7°; O4-C5-C7-C8 -90°; C11-C12-C13-C14 -66°; C12-C13-C14-O15 75°; C5 on C7 equatorial; C13 on C12 equatorial	0.00
3	C1-C2-O4-C5 172°; C2-O4-C5-O6 2°; O4-C5-C7-C8 -172°; C11-C12-C13-C14 -165°; C12-C13-C14-O15 176°; C5 on C7 axial; C13 on C12 axial	1.14
4	C1-C2-O4-C5 173°; C2-O4-C5-O6 -9°; O4-C5-C7-C8 -78°; C11-C12-C13-C14 -175°; C12-C13-C14-O15 -72°	1.42
5	C1-C2-O4-C5 -59°; C2-O4-C5-O6 1°; O4-C5-C7-C8 76°; C11-C12-C13-C14 -81°; C12-C13-C14-O15 65°; C5 on C7 equatorial; C13 on C12 equatorial	3.76

### C[C@@](F)(OC(=O)[C@H]1CCCC[C@H]1CCO)c1nc(NC#N)no1

conformer	shape	ΔE (kcal/mol)
1	C1-C2-O4-C5 170°; C2-O4-C5-O6 -4°; O4-C5-C7-C8 11°; C11-C12-C13-C14 179°; C12-C13-C14-O15 64°; C5 on C7 equatorial; C13 on C12 axial; hydrogen bond O15-H···O6 2.11 Å; hydrogen bond N19-H···O15 2.15 Å	0.00
2	C1-C2-O4-C5 73°; C2-O4-C5-O6 0°; O4-C5-C7-C8 162°; C11-C12-C13-C14 -69°; C12-C13-C14-O15 77°; C5 on C7 equatorial; C13 on C12 axial	3.50
3	C1-C2-O4-C5 172°; C2-O4-C5-O6 0°; O4-C5-C7-C8 31°; C11-C12-C13-C14 -62°; C12-C13-C14-O15 -174°; C5 on C7 equatorial; C13 on C12 axial	4.52
4	C1-C2-O4-C5 74°; C2-O4-C5-O6 -3°; O4-C5-C7-C8 37°; C11-C12-C13-C14 -64°; C12-C13-C14-O15 78°; C5 on C7 equatorial; C13 on C12 axial	6.32

### C[C@@](F)(c1ccc(C=O)cc1)[C@H]1Nc2nsnc2CC[C@@H]1Br

conformer	shape	ΔE (kcal/mol)
1	C1-C2-C4-C5 60°; C6-C7-C8-O9 180°; C1-C2-C12-N13 50°	0.00
2	C1-C2-C4-C5 64°; C6-C7-C8-O9 0°; C1-C2-C12-N13 46°	1.20
3	C1-C2-C4-C5 41°; C6-C7-C8-O9 0°; C1-C2-C12-N13 164°	1.55
4	C1-C2-C4-C5 47°; C6-C7-C8-O9 0°; C1-C2-C12-N13 -64°	1.78
5	C1-C2-C4-C5 -132°; C6-C7-C8-O9 180°; C1-C2-C12-N13 163°	1.88

### C[C@@](F)(c1ccc(C=O)cc1)[C@H]1Nc2nsnc2CC[C@H]1Br

conformer	shape	ΔE (kcal/mol)
1	C1-C2-C4-C5 28°; C6-C7-C8-O9 -179°; C1-C2-C12-N13 -68°	0.00
2	C1-C2-C4-C5 56°; C6-C7-C8-O9 -1°; C1-C2-C12-N13 70°	0.37
3	C1-C2-C4-C5 61°; C6-C7-C8-O9 180°; C1-C2-C12-N13 67°	0.65
4	C1-C2-C4-C5 29°; C6-C7-C8-O9 -1°; C1-C2-C12-N13 158°	1.71

### C[C@@](F)(c1ccncn1)[C@H]1CNS[C@@]1(S)CO

conformer	shape	ΔE (kcal/mol)
1	C1-C2-C4-C5 -122°; C1-C2-C10-C11 -42°; S13-C14-S15-H28 177°; S13-C14-C16-O17 58°; C14-C16-O17-H31 -59°	0.00
2	C1-C2-C4-C5 -117°; C1-C2-C10-C11 52°; S13-C14-S15-H28 67°; S13-C14-C16-O17 -56°; C14-C16-O17-H31 77°	0.50
3	C1-C2-C4-C5 60°; C1-C2-C10-C11 50°; S13-C14-S15-H28 151°; S13-C14-C16-O17 -162°; C14-C16-O17-H31 -74°; hydrogen bond O17-H···N9 2.08 Å	2.19
4	C1-C2-C4-C5 -101°; C1-C2-C10-C11 51°; S13-C14-S15-H28 1°; S13-C14-C16-O17 -55°; C14-C16-O17-H31 -60°	2.27
5	C1-C2-C4-C5 -124°; C1-C2-C10-C11 -39°; S13-C14-S15-H28 65°; S13-C14-C16-O17 -56°; C14-C16-O17-H31 75°	3.70

### C[C@@](F)(c1ccncn1)[C@H]1CNS[C@]1(S)CO

conformer	shape	ΔE (kcal/mol)
1	C1-C2-C4-C5 -121°; C1-C2-C10-C11 60°; S13-C14-S15-H28 -64°; S13-C14-C16-O17 54°; C14-C16-O17-H31 175°	0.00
2	C1-C2-C4-C5 -111°; C1-C2-C10-C11 58°; S13-C14-S15-H28 156°; S13-C14-C16-O17 160°; C14-C16-O17-H31 -60°	0.69
3	C1-C2-C4-C5 53°; C1-C2-C10-C11 61°; S13-C14-S15-H28 163°; S13-C14-C16-O17 -69°; C14-C16-O17-H31 62°	1.97
4	C1-C2-C4-C5 -125°; C1-C2-C10-C11 -48°; S13-C14-S15-H28 -51°; S13-C14-C16-O17 -63°; C14-C16-O17-H31 57°	2.52
5	C1-C2-C4-C5 -120°; C1-C2-C10-C11 174°; S13-C14-S15-H28 63°; S13-C14-C16-O17 -60°; C14-C16-O17-H31 63°	2.70